## Computed bond lengths and angles (isolated molecules, atoms numbered as in the SMILES, hydrogens last)

### COC/C(=N\C[N+](=O)[O-])OC

bond	length (Å)
C1-O2	1.414
O2-C3	1.403
C3-C4	1.507
C4=N5	1.268
N5-C6	1.423
C6-N7	1.519
N7=O8	1.218
N7-O9	1.219
C4-O10	1.339
O10-C11	1.429

angle	value (degrees)
C1-O2-C3	111.8
O2-C3-C4	110.0
C3-C4-N5	131.0
C3-C4-O10	108.7
N5-C4-O10	120.2
C4-N5-C6	122.4
N5-C6-N7	115.5
C6-N7-O8	119.4
C6-N7-O9	115.1
O8-N7-O9	125.4
C4-O10-C11	116.0

### COC/C(=N\Cc1ccncc1)OC

bond	length (Å)
C1-O2	1.415
O2-C3	1.406
C3-C4	1.518
C4=N5	1.266
N5-C6	1.457
C6-C7	1.507
C7:C8	1.393
C8:C9	1.388
C9:N10	1.337
N10:C11	1.334
C11:C12	1.391
C4-O13	1.348
O13-C14	1.427
C12:C7	1.389

angle	value (degrees)
C1-O2-C3	112.1
O2-C3-C4	112.9
C3-C4-N5	128.7
C3-C4-O13	110.3
N5-C4-O13	121.0
C4-N5-C6	119.0
N5-C6-C7	110.5
C6-C7-C8	121.0
C6-C7-C12	121.5
C8-C7-C12	117.5
C7-C8-C9	119.1
C8-C9-N10	124.0
C9-N10-C11	116.5
N10-C11-C12	123.9